Acidities, calculated (isolated molecules, 298.15 K, from a machine-learned potential, ±0.5 kcal/mol)

**NCc1ccc(F)nn1**

ion formed,atom,deprotonation enthalpy (kcal/mol)
[NH-]Cc1ccc(F)nn1,N,379.8

**NCc1ccc(N)nn1**

ion formed,atom,deprotonation enthalpy (kcal/mol)
[NH-]c1ccc(CN)nn1,N,355.2
[NH-]Cc1ccc(N)nn1,N,386.2

**Nc1ccc(-c2ccccc2)nn1**

ion formed,atom,deprotonation enthalpy (kcal/mol)
[NH-]c1ccc(-c2ccccc2)nn1,N,350.8

**Nc1ccc(Br)nn1**

ion formed,atom,deprotonation enthalpy (kcal/mol)
[NH-]c1ccc(Br)nn1,N,349.0